Calculated conformers of O=C1NC(=O)[C@H](C2CCC2)[C@@H]1c1ccccc1 (gas phase, atoms numbered as in the SMILES, hydrogens last, ±0.1 kcal/mol):

| conformer | shape | ΔE (kcal/mol) |
| --- | --- | --- |
| 1 | C4-C6-C7-C8 62°; C6-C11-C12-C13 -90° | 0.00 |
| 2 | C4-C6-C7-C8 70°; C6-C11-C12-C13 -64° | 0.52 |
| 3 | C4-C6-C7-C8 172°; C6-C11-C12-C13 -63° | 1.47 |
| 4 | C4-C6-C7-C8 65°; C6-C11-C12-C13 -83° | 1.61 |
| 5 | C4-C6-C7-C8 -47°; C6-C11-C12-C13 -96° | 1.83 |